Computed positions (Å) and forces (eV/Å, ±0.009), a distorted molecule. Atoms in the order of the SMILES, hydrogens last

CC(=O)O[C@H](S)CC=O:

Energy above the relaxed shape: 7.625 eV

atom x y z Fx Fy Fz
C1 1.318 2.533 0.201 -2.755 -0.557 -5.142
C2 0.537 1.334 -0.587 7.410 5.558 -13.203
O3 0.653 1.018 -2.015 -0.594 2.448 7.025
O4 0.023 0.543 0.073 -4.781 -6.239 9.604
C5 -0.721 -0.618 -0.326 -0.498 4.848 -3.890
S6 -2.085 0.055 -1.347 -4.498 -4.200 6.439
C7 -1.021 -1.499 0.731 0.261 -1.898 -0.154
C8 0.303 -2.132 1.124 -25.071 -3.242 16.876
O9 1.207 -2.100 0.682 26.566 1.470 -14.240
H10 0.476 2.942 0.720 -0.215 1.437 0.000
H11 1.951 3.118 -0.547 -1.294 -0.599 1.425
H12 1.818 2.050 0.916 2.557 -1.829 2.539
H13 -0.107 -0.961 -1.044 2.204 -2.114 -2.260
H14 -1.864 0.678 -2.324 2.973 3.057 -5.054
H15 -1.654 -2.283 0.335 -0.248 -0.242 0.135
H16 -1.449 -1.071 1.563 -1.114 0.934 1.819
H17 0.272 -2.775 2.270 -0.905 1.170 -1.918

Bond to hydrogen, length, relaxed length, force on H away from its neighbour:
C1–H10 1.070 1.089 0.718
C1–H11 1.141 1.084 -1.959
C1–H12 0.997 1.087 3.988
C5–H13 1.005 1.085 3.682
S6–H14 1.180 1.337 6.357
C7–H15 1.083 1.093 0.271
C7–H16 1.029 1.093 2.323
C8–H17 1.314 1.104 -2.223